**Computed conformers (gas phase, atoms numbered as in the SMILES, hydrogens last, machine-learned potential, ±0.1 kcal/mol)**

CC(=O)Nc1ccccc1CN:

conformer,shape,relative energy (kcal/mol)
1,C1-C2-N4-C5 -174°; C2-N4-C5-C6 16°; C9-C10-C11-N12 124°; C10-C11-N12-H23 -60°; hydrogen bond N4-H···N12 2.02 Å,0.00
2,C1-C2-N4-C5 0°; C2-N4-C5-C6 -45°; C9-C10-C11-N12 -119°; C10-C11-N12-H23 -177°; hydrogen bond N4-H···N12 2.14 Å,2.81
3,C1-C2-N4-C5 170°; C2-N4-C5-C6 -118°; C9-C10-C11-N12 67°; C10-C11-N12-H23 -175°; hydrogen bond N12-H···O3 2.24 Å,4.43
4,C1-C2-N4-C5 178°; C2-N4-C5-C6 18°; C9-C10-C11-N12 -105°; C10-C11-N12-H23 -52°,4.76

CC(=O)Nc1ccccc1Cc1ccccc1:

conformer,shape,relative energy (kcal/mol)
1,C1-C2-N4-C5 180°; C2-N4-C5-C6 -19°; C9-C10-C11-C12 -116°; C10-C11-C12-C13 -139°,0.00
2,C1-C2-N4-C5 -176°; C2-N4-C5-C6 13°; C9-C10-C11-C12 116°; C10-C11-C12-C13 -40°,0.16
3,C1-C2-N4-C5 180°; C2-N4-C5-C6 125°; C9-C10-C11-C12 126°; C10-C11-C12-C13 -46°,1.52
4,C1-C2-N4-C5 -180°; C2-N4-C5-C6 -4°; C9-C10-C11-C12 3°; C10-C11-C12-C13 85°,2.44

CC(=O)Nc1ccccc1N(C)C:

conformer,shape,relative energy (kcal/mol)
1,C1-C2-N4-C5 -180°; C2-N4-C5-C6 9°; C9-C10-N11-C12 -98°,0.00
2,C1-C2-N4-C5 -178°; C2-N4-C5-C6 -1°; C9-C10-N11-C12 64°,0.40
3,C1-C2-N4-C5 6°; C2-N4-C5-C6 -46°; C9-C10-N11-C12 107°,2.79
4,C1-C2-N4-C5 -8°; C2-N4-C5-C6 118°; C9-C10-N11-C12 115°,4.42

CC(=O)Nc1ccccc1[N+](=O)[O-]:

conformer,shape,relative energy (kcal/mol)
1,C1-C2-N4-C5 -178°; C2-N4-C5-C6 -1°; C9-C10-N11-O12 -178°; hydrogen bond N4-H···O12 1.81 Å,0.00
2,C1-C2-N4-C5 5°; C2-N4-C5-C6 39°; C9-C10-N11-O12 -26°; hydrogen bond N4-H···O13 1.98 Å,5.38
3,C1-C2-N4-C5 174°; C2-N4-C5-C6 -131°; C9-C10-N11-O12 -138°,6.27

CC(=O)Oc1ccccc1Br:

conformer,shape,relative energy (kcal/mol)
1,C1-C2-O4-C5 -174°; C2-O4-C5-C6 -102°,0.00
2,C1-C2-O4-C5 3°; C2-O4-C5-C6 -99°,3.96

CC(=O)Oc1ccccc1C:

conformer,shape,relative energy (kcal/mol)
1,C1-C2-O4-C5 179°; C2-O4-C5-C6 106°,0.00
2,C1-C2-O4-C5 -4°; C2-O4-C5-C6 93°,3.82